## Geometry (calculated, gas phase, Å, at the energy minimum)

32
C11H18O3
O 1.39 1.32 0.49
H -1.20 -1.49 3.07
H 0.55 -3.73 1.93
H 1.84 3.57 -0.69
H -2.41 -1.49 1.78
H -0.17 -0.17 -3.35
O -1.28 1.59 -1.77
H 1.63 -2.74 0.94
C 1.07 0.04 0.83
C -0.12 -0.56 0.73
H 1.43 0.36 -3.93
C 0.82 -2.70 1.67
C 0.87 3.49 -0.22
H 1.94 -0.46 1.21
C -0.13 1.58 -1.41
H -0.53 2.10 0.59
C -0.89 -2.73 -0.14
C -1.52 -2.00 2.16
H 0.02 1.45 -4.03
C -0.41 -1.99 1.11
H 1.18 -2.21 2.57
H -1.80 -3.02 2.42
H -0.98 -0.02 0.34
O 0.89 1.16 -2.17
H -1.18 -3.75 0.11
H -0.78 4.49 0.61
C 0.19 4.57 0.15
C 0.34 2.10 -0.06
C 0.51 0.67 -3.46
H 0.58 5.56 -0.01
H -1.76 -2.23 -0.57
H -0.11 -2.76 -0.90
SMILES: C=C[C@H](O/C=C/C(C)(C)C)C(=O)OC